**Computed geometry and vibrations of O=[N+]([O-])[C@H]1N[C@@H](Cl)C[C@H]2C[C@@H]([C@H](O)C3CCCCC3)C[C@H]21, C15H25ClN2O3 (gas phase, Å, at the energy minimum)**

Frequencies (harmonic, cm-1): 21, 32, 35, 50, 72, 102, 112, 137, 151, 162, 207, 220, 238, 262, 271, 280, 288, 332, 343, 350, 375, 393, 408, 438, 446, 467, 497, 505, 526, 577, 624, 688, 704, 728, 776, 793, 802, 813, 833, 856, 864, 884, 888, 897, 911, 930, 939, 955, 961, 977, 1012, 1019, 1034, 1048, 1054, 1057, 1074, 1077, 1091, 1102, 1117, 1141, 1149, 1160, 1172, 1182, 1190, 1215, 1217, 1236, 1257, 1266, 1273, 1288, 1295, 1299, 1304, 1305, 1325, 1327, 1333, 1336, 1340, 1346, 1354, 1361, 1368, 1375, 1389, 1390, 1391, 1392, 1402, 1406, 1411, 1417, 1443, 1469, 1485, 1487, 1491, 1494, 1498, 1503, 1511, 1516, 1614, 2950, 2966, 2994, 2994, 3008, 3015, 3019, 3023, 3031, 3040, 3050, 3054, 3060, 3062, 3068, 3074, 3075, 3078, 3078, 3083, 3108, 3110, 3115, 3540, 3844
Zero-point energy: 1055 kJ/mol
Entropy at 298.15 K (vibrations below 60 cm^-1 counted as 60): 602.0 J/(mol K)
Rotational constants (GHz): 0.388, 0.156, 0.141

46
O=[N+]([O-])[C@H]1N[C@@H](Cl)C[C@H]2C[C@@H]([C@H](O)C3CCCCC3)C[C@H]21
H -1.9261 1.7286 2.9275
C 1.2306 -0.2969 -2.7060
H -0.1219 -1.7649 0.1186
C -0.9959 -1.1124 -0.0302
C -2.5071 0.4960 1.2650
C -0.1934 -0.8023 -2.4389
H -0.8523 -0.5242 -3.2602
C 2.6393 1.6235 -1.8943
H -3.1772 0.5024 4.6689
H 4.0348 -0.3585 -2.9874
H -0.9386 -0.3805 4.0811
H 0.1057 1.7733 -0.2932
N 2.6509 2.9265 -1.1188
C 3.6206 -0.5332 -1.9875
C -0.6575 -0.1163 -1.1260
H -1.5644 0.4527 -1.3336
H -0.4378 0.0916 1.6278
H -3.3919 -0.0443 0.9178
H -2.0155 -1.7041 4.4933
C -2.7820 1.1129 2.6339
Cl 4.8127 -1.5775 -1.1715
H -3.6441 1.7787 2.5751
H 4.3959 1.0994 -1.0266
O 1.7364 3.7016 -1.3405
H -2.3153 1.2884 0.5394
C 2.2767 -1.2197 -2.0746
O -2.0794 -1.8902 -0.5352
C -3.0111 0.0420 3.6940
H -2.4452 -2.1399 2.1113
H 0.6624 1.7797 -2.6624
H 3.0220 1.9301 -2.8787
H 1.1482 0.3832 -0.0081
N 3.4915 0.6847 -1.2122
C 0.4757 0.8481 -0.7319
H -3.9182 -0.5185 3.4479
C 1.2291 1.0876 -2.0388
C -1.8319 -0.9217 3.7555
H -2.2624 -2.5943 0.0896
H -0.2309 -1.8884 -2.3572
O 3.5925 3.1374 -0.3745
C -1.3267 -0.4721 1.3202
H 1.4363 -0.2121 -3.7758
H -0.7133 -2.2202 2.4328
H 1.9822 -1.5002 -1.0626
H 2.3658 -2.1348 -2.6596
C -1.5689 -1.5413 2.3867